Reaction enthalpies from bond strengths, calculated (gas phase, 298.15 K, bond dissociation enthalpies in kcal/mol, from a machine-learned potential, ±0.5 kcal/mol):

CC(C)(C)C(C)(C)C[N+](=O)[O-] + O (water) -> CC(C)(C)C(C)(C)CO + O=[NH+][O-]
Broken: C-N in CC(C)(C)C(C)(C)C[N+](=O)[O-] 61.4, O-H in O (water) 118.6
Formed: C-O in CC(C)(C)C(C)(C)CO 93.3, N-H in O=[NH+][O-] 70.4
ΔH = 180.0 - 163.7 = 16.3 kcal/mol